Calculated bonds broken and formed (isolated molecules, 298.15 K, bond dissociation enthalpies in kcal/mol, ±0.6 kcal/mol):

C#CCCC(=O)CCc1ccccc1 + Cl -> C#CCCC(=O)CCl + Cc1ccccc1: ΔH 10.4 kcal/mol
  broken: C-C in C#CCCC(=O)CCc1ccccc1 72.7, Cl-H in Cl 103.0
  formed: C-Cl in C#CCCC(=O)CCl 75.8, C-H in Cc1ccccc1 89.5